Proton affinities of Cc1c(F)ccnc1OC1CCc2ccc([Si](C)(C)C)cc21, calculated (gas phase, 298.15 K, machine-learned potential, ±3 kJ/mol)

| ion formed | atom | proton affinity (kJ/mol) |
| --- | --- | --- |
| Cc1c(F)cc[nH+]c1OC1CCc2ccc([Si](C)(C)C)cc21 | N | 952 |